Distorted molecules, calculated positions (Å) and forces (eV/Å, ±0.009). Atoms in the order of the SMILES, hydrogens last

CS/C=C\C(=O)CBr:

Energy above the relaxed shape: 0.942 eV

{"atoms": ["C", "S", "C", "C", "C", "O", "C", "Br", "H", "H", "H", "H", "H", "H", "H"],
 "positions": [[0.887, -2.746, -0.61], [0.847, -0.86, -0.574], [-0.747, -0.583, -0.198], [-1.331, 0.561, 0.298], [-0.783, 1.83, 0.599], [-1.562, 2.783, 1.158], [0.69, 2.153, 0.564], [1.014, 2.458, -1.388], [0.04, -3.075, -1.298], [1.857, -3.014, -0.974], [0.679, -3.14, 0.333], [-1.415, -1.49, -0.323], [-2.449, 0.468, 0.453], [1.309, 1.3, 0.777], [0.944, 3.1, 1.053]],
 "forces": [[-1.84, 1.584, -2.046], [1.945, -1.526, -0.511], [-2.488, -0.225, 0.895], [-1.927, -1.796, -0.821], [-2.267, 5.026, 3.879], [3.125, -4.155, -2.679], [-0.715, 0.303, -1.43], [0.164, 0.102, 0.348], [1.354, 0.375, 0.624], [0.331, -0.198, -0.23], [-0.033, -0.45, 1.598], [0.732, 1.258, 0.183], [1.506, 0.388, -0.149], [0.337, -0.1, 0.378], [-0.223, -0.587, -0.04]]}

COC[C@@H](O)/C=C/C(=O)P(C)C:

Energy above the relaxed shape: 6.690 eV

{"atoms": ["C", "O", "C", "C", "O", "C", "C", "C", "O", "P", "C", "C", "H", "H", "H", "H", "H", "H", "H", "H", "H", "H", "H", "H", "H", "H", "H"],
 "positions": [[4.859, 0.491, 1.643], [3.847, -0.137, 1.006], [2.604, 0.686, 0.666], [1.891, -0.239, -0.067], [1.697, -1.491, 0.353], [0.629, 0.384, -0.34], [-0.611, 0.05, -0.211], [-1.952, 0.652, -0.373], [-2.122, 1.764, -0.472], [-3.541, -0.444, 0.073], [-3.105, -1.707, -1.23], [-4.601, 0.649, -0.9], [5.706, -0.089, 1.827], [4.936, 1.643, 1.517], [4.428, 0.593, 2.845], [2.156, 0.776, 1.744], [2.758, 1.624, 0.539], [2.318, -0.333, -1.017], [2.46, -1.677, 0.55], [0.484, 1.32, -0.739], [-0.781, -1.031, 0.512], [-3.85, -2.414, -1.271], [-2.328, -2.449, -0.818], [-2.952, -1.319, -2.335], [-4.947, 1.534, -0.546], [-5.648, 0.098, -0.997], [-4.17, 0.944, -1.907]],
 "forces": [[-3.064, 3.971, 5.559], [-1.16, 0.474, -2.797], [3.064, -5.504, 9.349], [-3.616, 0.561, -4.257], [-11.628, 1.417, -1.109], [-1.956, 1.61, -1.156], [-2.416, -7.551, 4.441], [0.386, -6.912, 2.252], [-1.019, 8.35, -1.485], [2.1, 0.338, -1.166], [1.842, 0.213, -0.708], [-1.87, -2.824, -2.851], [1.505, -0.696, -0.715], [0.57, -2.047, -0.822], [1.188, -0.194, -2.247], [0.138, -0.394, -1.42], [1.374, 5.807, -2.644], [1.193, 0.224, -1.936], [12.574, -4.585, 3.835], [1.678, 2.776, -1.451], [0.398, 2.693, -2.415], [-2.471, -1.274, -0.389], [-0.225, 1.763, -0.836], [0.152, -0.697, 2.411], [-0.309, 2.673, 1.996], [2.13, 0.668, -0.379], [-0.56, -0.859, 0.939]]}

OCCCO/C=C/[C@@H]1CO1:

Energy above the relaxed shape: 7.885 eV

{"atoms": ["O", "C", "C", "C", "O", "C", "C", "C", "C", "O", "H", "H", "H", "H", "H", "H", "H", "H", "H", "H", "H", "H"],
 "positions": [[1.461, 0.574, 3.016], [2.288, -0.328, 2.335], [1.297, -1.363, 1.79], [0.114, -0.707, 1.271], [0.919, -0.537, -0.122], [0.081, 0.456, -1.111], [-1.235, 0.365, -1.096], [-1.929, 1.043, -2.326], [-2.127, 0.422, -3.425], [-1.161, 1.397, -3.293], [1.986, 1.516, 3.357], [2.819, -0.625, 3.106], [2.592, 0.249, 1.566], [1.926, -2.117, 1.517], [0.649, -1.651, 2.936], [-0.697, -1.578, 0.827], [-0.297, 0.219, 1.455], [0.658, 0.619, -2.08], [-1.813, 0.229, -0.254], [-2.598, 1.956, -1.987], [-1.717, -0.455, -3.496], [-2.981, 0.837, -4.122]],
 "forces": [[-0.156, 5.99, 2.995], [-4.755, 0.784, -0.872], [-2.192, 2.339, 9.273], [0.44, -5.695, -8.488], [-3.475, 4.332, -1.828], [3.434, -4.509, 0.372], [-0.207, 2.579, -2.722], [-1.852, 5.813, 14.403], [-6.159, 0.509, -9.481], [4.63, 2.207, -3.726], [-1.965, -4.371, -1.71], [3.978, -2.402, 2.332], [2.58, 0.949, -2.68], [0.13, -2.695, -1.996], [2.331, -0.205, -2.409], [1.709, 2.581, 1.921], [-0.435, 1.563, 1.469], [-0.648, 0.096, 1.77], [-1.143, -0.878, 1.595], [0.715, -2.105, -0.385], [1.485, -5.14, -1.095], [1.553, -1.74, 1.261]]}